Computed conformers of CC[C@H]1CC[C@H](OC)[C@](N(O)C(=O)O)(C(F)(F)F)C1 (isolated molecules, atoms numbered as in the SMILES, hydrogens last, from a machine-learned potential, ±0.4 kJ/mol)

conformer: shape, ΔE (kJ/mol)
1: C1-C2-C3-C4 166°; C5-C6-O7-C8 92°; C6-C9-N10-O11 158°; C9-N10-O11-H34 145°; C9-N10-C12-O13 -148°; C2 on C3 axial; O7 on C6 axial; N10 on C9 axial; C15 on C9 equatorial; hydrogen bond O11-H···O13 1.87 Å, 0.00
2: C1-C2-C3-C4 69°; C5-C6-O7-C8 85°; C6-C9-N10-O11 -37°; C9-N10-O11-H34 -86°; C9-N10-C12-O13 -23°; C2 on C3 axial; O7 on C6 axial; N10 on C9 axial; C15 on C9 equatorial, 2.58
3: C1-C2-C3-C4 -62°; C5-C6-O7-C8 134°; C6-C9-N10-O11 -164°; C9-N10-O11-H34 95°; C9-N10-C12-O13 -34°; C2 on C3 equatorial; O7 on C6 equatorial; N10 on C9 equatorial; C15 on C9 axial; hydrogen bond O14-H···O11 1.85 Å, 3.92
4: C1-C2-C3-C4 175°; C5-C6-O7-C8 83°; C6-C9-N10-O11 -90°; C9-N10-O11-H34 -97°; C9-N10-C12-O13 32°; C2 on C3 equatorial; O7 on C6 equatorial; N10 on C9 equatorial; C15 on C9 axial; hydrogen bond O14-H···O11 1.85 Å, 5.78
5: C1-C2-C3-C4 65°; C5-C6-O7-C8 89°; C6-C9-N10-O11 150°; C9-N10-O11-H34 157°; C9-N10-C12-O13 -158°; hydrogen bond O11-H···O13 1.87 Å, 9.97